Dissociation curves, computed (gas phase, molecules kept rigid in the shapes that they have in contact, zero with the same shapes far apart, from a machine-learned potential, ±0.1 kcal/mol)

**C=O and C1CCOC1, C···O**

distance (Å),energy (kcal/mol)
2.27,-2.3
2.47,-4.4
2.67,-5.0
2.87,-4.7
3.07,-4.1
3.37,-3.1
3.67,-2.3
4.17,-1.4
4.67,-0.9
5.67,-0.4
6.67,-0.3
8.67,-0.1

**[SiH3]c1cncs1 and CCl, C···Cl**

distance (Å),energy (kcal/mol)
3.25,-1.6
3.45,-3.5
3.65,-3.9
3.85,-3.7
4.05,-3.2
4.35,-2.5
4.65,-1.8
5.15,-1.1
5.65,-0.7
6.65,-0.3
7.65,-0.2
9.65,-0.1

**C/C(S)=N/O and CNC(C)=O, H···O**

distance (Å),energy (kcal/mol)
1.33,-2.9
1.53,-10.1
1.73,-11.5
1.93,-10.8
2.13,-9.2
2.43,-6.9
2.73,-5.0
3.23,-3.0
3.73,-1.8
4.73,-0.8
5.73,-0.4
7.73,-0.1

**CN and S, N···S**

distance (Å),energy (kcal/mol)
3.05,-1.9
3.25,-3.9
3.45,-4.3
3.65,-4.1
3.85,-3.6
4.15,-2.7
4.45,-2.0
4.95,-1.2
5.45,-0.7
6.45,-0.3
7.45,-0.2
9.45,-0.1

**OO and CP, H···P**

distance (Å),energy (kcal/mol)
2.03,-2.4
2.23,-4.9
2.43,-5.5
2.63,-5.2
2.83,-4.5
3.13,-3.4
3.43,-2.5
3.93,-1.5
4.43,-0.9
5.43,-0.4
6.43,-0.2
8.43,-0.1

**CCC(=N)O and CBr, N···Br**

distance (Å),energy (kcal/mol)
3.26,-2.5
3.46,-3.7
3.66,-4.0
3.86,-3.9
4.06,-3.5
4.36,-2.8
4.66,-2.2
5.16,-1.4
5.66,-0.9
6.66,-0.4
7.66,-0.2
9.66,-0.1